# Conformers, computed (isolated molecules, atoms numbered as in the SMILES, hydrogens last, machine-learned potential, ±0.1 kcal/mol)

## C=C[C@@H](F)S/C=C\Cl

conformer,shape,relative energy (kcal/mol)
1,C1-C2-C3-F4 -3°; C2-C3-S5-C6 -54°; C3-S5-C6-C7 179°,0.00
2,C1-C2-C3-F4 -4°; C2-C3-S5-C6 168°; C3-S5-C6-C7 -167°,0.43
3,C1-C2-C3-F4 118°; C2-C3-S5-C6 -63°; C3-S5-C6-C7 164°,1.43
4,C1-C2-C3-F4 -8°; C2-C3-S5-C6 163°; C3-S5-C6-C7 -70°,2.40
5,C1-C2-C3-F4 125°; C2-C3-S5-C6 66°; C3-S5-C6-C7 177°,2.68

## CN(C)c1cccc(C2CC2)n1

conformer,shape,relative energy (kcal/mol)
1,C1-N2-C4-C5 164°; C7-C8-C9-C10 -143°,0.00
2,C1-N2-C4-C5 15°; C7-C8-C9-C10 -33°,1.89

## C=C=Cc1cccs1

conformer,shape,relative energy (kcal/mol)
1,C2-C3-C4-C5 -180°,0.00
2,C2-C3-C4-C5 0°,0.83

## C=C[C@@H](O/C=C\C(=C)C)B(O)O

conformer,shape,relative energy (kcal/mol)
1,C1-C2-C3-O4 130°; C2-C3-O4-C5 -66°; C3-O4-C5-C6 180°; C5-C6-C7-C8 -179°; C2-C3-B10-O11 -118°,0.00
2,C1-C2-C3-O4 139°; C2-C3-O4-C5 -160°; C3-O4-C5-C6 -152°; C5-C6-C7-C8 -177°; C2-C3-B10-O11 39°,3.42
3,C1-C2-C3-O4 138°; C2-C3-O4-C5 67°; C3-O4-C5-C6 -170°; C5-C6-C7-C8 -178°; C2-C3-B10-O11 32°,4.19
4,C1-C2-C3-O4 134°; C2-C3-O4-C5 -175°; C3-O4-C5-C6 -172°; C5-C6-C7-C8 -5°; C2-C3-B10-O11 94°,8.72

## CS(=O)(=O)[C@@H]1COC(=O)[C@@H]1CC(=O)O

conformer,shape,relative energy (kcal/mol)
1,C1-S2-C5-C6 58°; C8-C10-C11-C12 173°; C10-C11-C12-O13 -11°; C11-C12-O14-H24 -179°,0.00
2,C1-S2-C5-C6 -166°; C8-C10-C11-C12 168°; C10-C11-C12-O13 0°; C11-C12-O14-H24 179°,1.37
3,C1-S2-C5-C6 -64°; C8-C10-C11-C12 171°; C10-C11-C12-O13 -9°; C11-C12-O14-H24 -180°,1.41
4,C1-S2-C5-C6 59°; C8-C10-C11-C12 76°; C10-C11-C12-O13 26°; C11-C12-O14-H24 -178°,1.72
5,C1-S2-C5-C6 -62°; C8-C10-C11-C12 -53°; C10-C11-C12-O13 13°; C11-C12-O14-H24 -179°,2.36

## CS(=O)(=O)[C@@H]1COC(=O)[C@H]1CC(=O)O

conformer,shape,relative energy (kcal/mol)
1,C1-S2-C5-C6 -65°; C8-C10-C11-C12 59°; C10-C11-C12-O13 6°; C11-C12-O14-H24 -180°,0.00
2,C1-S2-C5-C6 57°; C8-C10-C11-C12 61°; C10-C11-C12-O13 0°; C11-C12-O14-H24 179°,0.86
3,C1-S2-C5-C6 70°; C8-C10-C11-C12 -151°; C10-C11-C12-O13 23°; C11-C12-O14-H24 -179°,1.09
4,C1-S2-C5-C6 -157°; C8-C10-C11-C12 70°; C10-C11-C12-O13 101°; C11-C12-O14-H24 1°; hydrogen bond O14-H···O9 2.05 Å,2.78
5,C1-S2-C5-C6 -65°; C8-C10-C11-C12 50°; C10-C11-C12-O13 -161°; C11-C12-O14-H24 -178°,2.90